## Proton affinities of O=C(c1ccco1)C1CC1, calculated (gas phase, 298.15 K, machine-learned potential, ±0.5 kcal/mol)

ion formed: atom, proton affinity (kcal/mol)
- [OH+]=C(c1ccco1)C1CC1: O, 209.9